# Conformers (calculated, isolated molecules, atoms numbered as in the SMILES, hydrogens last, machine-learned potential, ±0.1 kcal/mol)

## COCC(=O)O[C@@H](C)CO

conformer,shape,energy above the lowest (kcal/mol)
1,C1-O2-C3-C4 74°; O2-C3-C4-O5 4°; C3-C4-O6-C7 -178°; C4-O6-C7-C8 150°; O6-C7-C9-O10 55°; hydrogen bond O10-H···O5 2.13 Å,0.00
2,C1-O2-C3-C4 76°; O2-C3-C4-O5 -171°; C3-C4-O6-C7 177°; C4-O6-C7-C8 81°; O6-C7-C9-O10 60°,0.33
3,C1-O2-C3-C4 -69°; O2-C3-C4-O5 144°; C3-C4-O6-C7 177°; C4-O6-C7-C8 80°; O6-C7-C9-O10 58°,0.42
4,C1-O2-C3-C4 -75°; O2-C3-C4-O5 6°; C3-C4-O6-C7 -179°; C4-O6-C7-C8 152°; O6-C7-C9-O10 -62°,0.76
5,C1-O2-C3-C4 76°; O2-C3-C4-O5 -4°; C3-C4-O6-C7 175°; C4-O6-C7-C8 -72°; O6-C7-C9-O10 -94°; hydrogen bond O10-H···O5 1.89 Å,0.85

## C#C[C@@H]1C[C@@H]1C(=O)Cc1ccc(NN)c(CC(F)(F)F)c1NN

conformer,shape,energy above the lowest (kcal/mol)
1,C4-C5-C6-O7 -8°; C5-C6-C8-C9 -75°; C6-C8-C9-C10 112°; C11-C12-N13-N14 -16°; C12-N13-N14-H34 78°; hydrogen bond N22-H···O7 2.28 Å,0.00
2,C4-C5-C6-O7 -2°; C5-C6-C8-C9 -123°; C6-C8-C9-C10 98°; C11-C12-N13-N14 14°; C12-N13-N14-H34 41°; hydrogen bond N22-H···O7 2.12 Å,1.29
3,C4-C5-C6-O7 -10°; C5-C6-C8-C9 -73°; C6-C8-C9-C10 107°; C11-C12-N13-N14 13°; C12-N13-N14-H34 94°; hydrogen bond N22-H···O7 2.16 Å,1.46
4,C4-C5-C6-O7 160°; C5-C6-C8-C9 -157°; C6-C8-C9-C10 103°; C11-C12-N13-N14 12°; C12-N13-N14-H34 93°; hydrogen bond N22-H···O7 2.22 Å,2.21
5,C4-C5-C6-O7 155°; C5-C6-C8-C9 -152°; C6-C8-C9-C10 104°; C11-C12-N13-N14 15°; C12-N13-N14-H34 40°; hydrogen bond N22-H···O7 2.20 Å,4.90

## C#C[C@@H]1C[C@H]1C(=O)Cc1ccc(NN)c(CC(F)(F)F)c1NN

conformer,shape,energy above the lowest (kcal/mol)
1,C4-C5-C6-O7 29°; C5-C6-C8-C9 55°; C6-C8-C9-C10 -92°; C11-C12-N13-N14 7°; C12-N13-N14-H34 93°; hydrogen bond N23-H···O7 2.19 Å,0.00
2,C4-C5-C6-O7 31°; C5-C6-C8-C9 -173°; C6-C8-C9-C10 97°; C11-C12-N13-N14 8°; C12-N13-N14-H34 92°; hydrogen bond N23-H···O7 2.22 Å,0.03
3,C4-C5-C6-O7 18°; C5-C6-C8-C9 -46°; C6-C8-C9-C10 127°; C11-C12-N13-N14 124°; C12-N13-N14-H34 163°; hydrogen bond N23-H···O7 2.27 Å,1.17
4,C4-C5-C6-O7 20°; C5-C6-C8-C9 -175°; C6-C8-C9-C10 -105°; C11-C12-N13-N14 27°; C12-N13-N14-H34 -85°; hydrogen bond N23-H···O7 2.14 Å,1.62
5,C4-C5-C6-O7 -131°; C5-C6-C8-C9 87°; C6-C8-C9-C10 47°; C11-C12-N13-N14 11°; C12-N13-N14-H34 40°,2.08

## N#C[C@@H]1C[C@@H](O)OC1=O

conformer,shape,energy above the lowest (kcal/mol)
1,C4-C5-O6-H14 176°,0.00
2,C4-C5-O6-H14 -173°,1.92
3,C4-C5-O6-H14 53°,3.31
4,C4-C5-O6-H14 54°,3.61

## N#C[C@@H]1C[C@H](O)OC1=O

conformer,shape,energy above the lowest (kcal/mol)
1,C4-C5-O6-H14 -174°,0.00
2,C4-C5-O6-H14 175°,0.69
3,C4-C5-O6-H14 -48°,0.78
4,C4-C5-O6-H14 -53°,1.58

## CO/C(CO)=N/CS

conformer,shape,energy above the lowest (kcal/mol)
1,C1-O2-C3-C4 -179°; O2-C3-C4-O5 -37°; C3-C4-O5-H14 42°; C3-N6-C7-S8 74°; N6-C7-S8-H17 61°,0.00
2,C1-O2-C3-C4 178°; O2-C3-C4-O5 -103°; C3-C4-O5-H14 65°; C3-N6-C7-S8 86°; N6-C7-S8-H17 57°,1.06
3,C1-O2-C3-C4 177°; O2-C3-C4-O5 -56°; C3-C4-O5-H14 51°; C3-N6-C7-S8 -90°; N6-C7-S8-H17 66°,1.07
4,C1-O2-C3-C4 179°; O2-C3-C4-O5 42°; C3-C4-O5-H14 -46°; C3-N6-C7-S8 -79°; N6-C7-S8-H17 -180°,1.54
5,C1-O2-C3-C4 -180°; O2-C3-C4-O5 107°; C3-C4-O5-H14 -64°; C3-N6-C7-S8 -107°; N6-C7-S8-H17 70°,2.15